Computed vibrations (gas phase, harmonic)

CO[C@@H]1N[C@@H]([N+](=O)[O-])N[C@H](F)[C@H]1/C=C/c1cnns1, C9H12FN5O3S:

Vibrational wavenumbers, cm⁻¹: 22, 30, 40, 52, 70, 88, 88, 107, 130, 167, 197, 211, 250, 263, 298, 309, 348, 369, 408, 430, 483, 512, 528, 556, 561, 609, 630, 643, 669, 696, 734, 746, 769, 838, 838, 870, 882, 903, 934, 963, 986, 996, 1010, 1013, 1073, 1129, 1133, 1145, 1149, 1181, 1186, 1224, 1231, 1244, 1258, 1271, 1287, 1308, 1326, 1359, 1360, 1366, 1368, 1396, 1411, 1427, 1441, 1473, 1481, 1501, 1515, 1523, 1529, 1627, 1699, 2999, 3006, 3017, 3077, 3094, 3105, 3147, 3151, 3166, 3237, 3553, 3577
Zero-point energy: 610 kJ/mol
Entropy at 298.15 K (vibrations below 60 cm^-1 counted as 60): 576.2 J/(mol K)
Rotational constants (GHz): 0.523, 0.176, 0.151

CO[C@@H]1N[C@@H]([N+](=O)[O-])N[C@H](F)[C@H]1/C=C\c1cnns1, C9H12FN5O3S:

Vibrational wavenumbers, cm⁻¹: 24, 28, 36, 47, 66, 74, 87, 118, 125, 168, 183, 208, 245, 264, 275, 339, 361, 407, 427, 441, 486, 490, 512, 554, 579, 594, 612, 642, 647, 679, 698, 707, 752, 778, 822, 869, 879, 890, 902, 955, 984, 998, 1016, 1051, 1068, 1090, 1140, 1144, 1172, 1185, 1188, 1212, 1238, 1259, 1268, 1272, 1283, 1306, 1323, 1329, 1337, 1383, 1399, 1402, 1423, 1438, 1449, 1482, 1491, 1507, 1508, 1511, 1530, 1616, 1696, 2960, 3018, 3071, 3083, 3100, 3102, 3142, 3156, 3165, 3234, 3576, 3605
Zero-point energy: 609 kJ/mol
Entropy at 298.15 K (vibrations below 60 cm^-1 counted as 60): 576.2 J/(mol K)
Rotational constants (GHz): 0.765, 0.187, 0.171

CO[C@@H]1N[C@H]([N+](=O)[O-])N[C@@H](F)[C@@H]1/C=C/c1cnns1, C9H12FN5O3S:

Vibrational wavenumbers, cm⁻¹: 20, 30, 37, 49, 75, 86, 96, 118, 136, 158, 186, 220, 229, 247, 278, 320, 346, 382, 387, 448, 496, 503, 523, 546, 566, 589, 638, 645, 682, 703, 735, 749, 783, 823, 841, 870, 894, 923, 932, 947, 965, 985, 1013, 1024, 1075, 1114, 1129, 1156, 1168, 1183, 1188, 1226, 1244, 1248, 1257, 1277, 1288, 1308, 1326, 1341, 1354, 1360, 1394, 1401, 1406, 1416, 1441, 1468, 1483, 1503, 1514, 1517, 1531, 1628, 1703, 2938, 2948, 3007, 3072, 3091, 3123, 3152, 3155, 3175, 3238, 3538, 3576
Zero-point energy: 609 kJ/mol
Entropy at 298.15 K (vibrations below 60 cm^-1 counted as 60): 575.5 J/(mol K)
Rotational constants (GHz): 0.513, 0.175, 0.164

C=C(C)C[C@@H](N=O)C(F)F, C6H9F2NO:

Vibrational wavenumbers, cm⁻¹: 30, 57, 70, 84, 128, 188, 196, 298, 321, 394, 403, 415, 472, 555, 577, 624, 725, 834, 852, 926, 988, 1002, 1030, 1058, 1076, 1121, 1130, 1155, 1226, 1278, 1302, 1331, 1364, 1392, 1419, 1439, 1454, 1479, 1496, 1504, 1597, 1709, 3032, 3045, 3084, 3093, 3098, 3108, 3134, 3147, 3236
Zero-point energy: 387 kJ/mol
Entropy at 298.15 K (vibrations below 60 cm^-1 counted as 60): 437.3 J/(mol K)
Rotational constants (GHz): 2.038, 0.838, 0.700

CN[C@@]1(C(C)C)N[C@@H]2CS[C@@](F)(C(=O)OC)C[C@@H]2[C@@H](N(C)C)N1, C15H29FN4O2S:

Vibrational wavenumbers, cm⁻¹: 19, 49, 59, 70, 72, 76, 93, 109, 132, 136, 154, 160, 180, 191, 206, 211, 222, 238, 244, 249, 260, 270, 281, 302, 317, 327, 332, 339, 363, 376, 385, 400, 403, 445, 464, 482, 492, 513, 536, 557, 608, 616, 635, 659, 712, 729, 756, 764, 775, 799, 828, 833, 881, 906, 914, 934, 944, 977, 999, 1009, 1026, 1037, 1041, 1062, 1072, 1079, 1101, 1108, 1120, 1121, 1130, 1154, 1159, 1162, 1170, 1184, 1186, 1187, 1190, 1203, 1209, 1216, 1227, 1246, 1256, 1277, 1304, 1319, 1331, 1344, 1350, 1357, 1366, 1372, 1383, 1393, 1400, 1418, 1419, 1439, 1450, 1463, 1470, 1473, 1475, 1480, 1490, 1490, 1497, 1498, 1499, 1502, 1504, 1507, 1511, 1516, 1518, 1526, 1530, 1542, 1791, 2955, 2984, 3017, 3028, 3032, 3039, 3042, 3042, 3046, 3057, 3068, 3075, 3082, 3090, 3094, 3100, 3112, 3114, 3115, 3120, 3120, 3126, 3136, 3138, 3152, 3187, 3518, 3535, 3536
Zero-point energy: 1187 kJ/mol
Entropy at 298.15 K (vibrations below 60 cm^-1 counted as 60): 690.7 J/(mol K)
Rotational constants (GHz): 0.415, 0.152, 0.132

CNc1cc(P(C)C)ccc1[C@@H](O)c1nccc(C)c1C(C)=O, C18H23N2O2P:

Vibrational wavenumbers, cm⁻¹: 18, 36, 41, 43, 82, 85, 98, 117, 131, 133, 144, 162, 171, 178, 184, 197, 205, 215, 219, 229, 246, 271, 276, 286, 331, 346, 356, 378, 396, 441, 452, 468, 501, 527, 533, 558, 579, 584, 613, 621, 630, 668, 685, 701, 723, 736, 766, 789, 817, 826, 833, 843, 847, 879, 894, 915, 927, 939, 967, 968, 978, 987, 1018, 1050, 1061, 1079, 1092, 1096, 1121, 1142, 1144, 1154, 1194, 1222, 1247, 1267, 1273, 1280, 1293, 1303, 1314, 1315, 1329, 1332, 1367, 1392, 1418, 1422, 1439, 1459, 1464, 1465, 1467, 1473, 1474, 1477, 1479, 1490, 1493, 1501, 1502, 1505, 1530, 1557, 1612, 1619, 1634, 1648, 1750, 3000, 3017, 3026, 3031, 3041, 3043, 3081, 3114, 3114, 3116, 3118, 3124, 3130, 3136, 3136, 3158, 3172, 3178, 3189, 3192, 3198, 3578, 3634
Zero-point energy: 994 kJ/mol
Entropy at 298.15 K (vibrations below 60 cm^-1 counted as 60): 680.5 J/(mol K)
Rotational constants (GHz): 0.418, 0.161, 0.143